## Conformers of C[C@H]1[C@H]([C@H](C)C[C@@H](C(=O)O[C@H](C)CN)c2cc[nH]n2)CC[C@@]1(Cl)Br (computed, gas phase, atoms numbered as in the SMILES, hydrogens last, machine-learned potential, ±0.004 eV)

conformer: shape, relative energy (eV)
1: C2-C3-C4-C5 174°; C3-C4-C6-C7 -172°; C4-C6-C7-C8 57°; C6-C7-C8-O9 -131°; C7-C8-O10-C11 178°, 0.000
2: C2-C3-C4-C5 172°; C3-C4-C6-C7 -178°; C4-C6-C7-C8 64°; C6-C7-C8-O9 18°; C7-C8-O10-C11 -176°; hydrogen bond N14-H···N19 2.22 Å, 0.015
3: C2-C3-C4-C5 -63°; C3-C4-C6-C7 -91°; C4-C6-C7-C8 -72°; C6-C7-C8-O9 10°; C7-C8-O10-C11 -177°, 0.043
4: C2-C3-C4-C5 -59°; C3-C4-C6-C7 -57°; C4-C6-C7-C8 180°; C6-C7-C8-O9 -128°; C7-C8-O10-C11 174°, 0.057
5: C2-C3-C4-C5 -66°; C3-C4-C6-C7 -170°; C4-C6-C7-C8 53°; C6-C7-C8-O9 -128°; C7-C8-O10-C11 179°, 0.070